**Calculated geometry (gas phase, Å, at the energy minimum)**

**O=C(Nc1c[nH]cn1)[C@H]1CNC[C@@H]2Cc3nncnc3CC[C@@H]21, C15H19N7O**

Rotational constants (GHz): 0.464, 0.144, 0.118

42
O=C(Nc1c[nH]cn1)[C@H]1CNC[C@@H]2Cc3nncnc3CC[C@@H]21 C15H19N7O
O -2.322 0.281 -1.584
C -1.318 -0.387 -1.387
N -1.343 -1.746 -1.368
C -2.485 -2.520 -1.556
C -3.779 -2.142 -1.794
N -4.461 -3.338 -1.882
C -3.572 -4.341 -1.700
N -2.357 -3.881 -1.498
C 0.037 0.249 -1.158
C 0.464 0.980 -2.444
N 1.683 1.757 -2.307
C 1.599 2.687 -1.191
C 1.265 2.030 0.154
C 2.460 1.197 0.647
C 2.442 0.931 2.120
N 3.405 1.494 2.838
N 3.428 1.300 4.161
C 2.482 0.539 4.687
N 1.477 -0.064 4.037
C 1.449 0.136 2.730
C 0.328 -0.462 1.941
C -0.567 0.605 1.297
C -0.049 1.247 0.008
H -0.496 -2.263 -1.211
H -4.237 -1.180 -1.901
H -5.443 -3.441 -2.055
H -3.851 -5.379 -1.721
H 0.773 -0.532 -0.943
H -0.345 1.659 -2.722
H 0.588 0.267 -3.260
H 2.482 1.145 -2.198
H 0.817 3.413 -1.431
H 2.540 3.233 -1.119
H 1.102 2.832 0.881
H 2.513 0.247 0.109
H 3.384 1.737 0.441
H 2.533 0.398 5.757
H 0.735 -1.130 1.176
H -0.256 -1.072 2.626
H -1.537 0.153 1.082
H -0.755 1.391 2.033
H -0.812 1.972 -0.294

**CC(=O)C(C)=C=O, C5H6O2**

Rotational constants (GHz): 3.758, 2.333, 1.466

13
CC(=O)C(C)=C=O C5H6O2
C 0.422 1.517 1.200
C 0.675 0.160 0.593
O 1.634 -0.520 0.905
C -0.274 -0.349 -0.409
C -0.048 -1.700 -1.033
C -1.316 0.398 -0.736
O -2.224 1.061 -1.015
H 0.393 2.282 0.424
H 1.216 1.743 1.904
H -0.538 1.529 1.717
H -0.037 -2.466 -0.261
H 0.920 -1.717 -1.531
H -0.823 -1.939 -1.758

**NN1CCC(CO)CC1, C6H14N2O**

Rotational constants (GHz): 3.990, 0.902, 0.777

23
NN1CCC(CO)CC1 C6H14N2O
N 1.074 2.360 1.839
N 0.635 1.550 0.752
C 1.445 0.339 0.746
C 1.079 -0.540 -0.437
C -0.402 -0.899 -0.415
C -0.805 -1.711 -1.625
O -0.080 -2.934 -1.605
C -1.231 0.376 -0.318
C -0.780 1.224 0.861
H 0.714 3.293 1.685
H 0.660 2.020 2.710
H 2.487 0.645 0.705
H 1.299 -0.224 1.685
H 1.302 0.000 -1.361
H 1.684 -1.446 -0.428
H -0.597 -1.511 0.473
H -0.579 -1.144 -2.535
H -1.882 -1.903 -1.601
H -0.308 -3.436 -2.388
H -2.291 0.139 -0.211
H -1.112 0.960 -1.234
H -0.975 0.682 1.805
H -1.339 2.159 0.896

**CN(C(=O)NC(=O)C(F)(F)c1nnns1)c1nnoc1SC(N)=O, C8H6F2N8O4S2**

Rotational constants (GHz): 0.356, 0.171, 0.160

30
CN(C(=O)NC(=O)C(F)(F)c1nnns1)c1nnoc1SC(N)=O C8H6F2N8O4S2
C 2.593 0.730 1.909
N 1.661 -0.182 1.244
C 1.334 0.103 -0.056
O 1.732 1.099 -0.622
N 0.553 -0.857 -0.696
C -0.018 -0.782 -1.949
O -0.632 -1.710 -2.406
C 0.099 0.521 -2.794
F -0.694 0.348 -3.868
F 1.355 0.665 -3.258
C -0.368 1.772 -2.102
N -1.411 1.758 -1.315
N -1.699 3.010 -0.868
N -0.930 3.932 -1.301
S 0.256 3.324 -2.314
C 0.937 -1.046 2.060
N 1.557 -2.006 2.826
N 0.704 -2.608 3.528
O -0.576 -2.068 3.250
C -0.392 -1.093 2.355
S -1.721 -0.158 1.759
C -2.199 -1.361 0.463
N -3.022 -0.802 -0.446
O -1.811 -2.500 0.492
H 2.066 1.594 2.314
H 3.328 1.066 1.187
H 3.081 0.184 2.711
H 0.342 -1.731 -0.228
H -2.910 0.185 -0.631
H -3.216 -1.386 -1.246

**Cc1c(C#Cc2conn2)nnc(CCO)c1F, C11H9FN4O2**

Rotational constants (GHz): 1.068, 0.153, 0.135

27
Cc1c(C#Cc2conn2)nnc(CCO)c1F C11H9FN4O2
C 1.172 2.203 -0.483
C 0.224 1.054 -0.589
C 0.275 -0.054 0.284
C 1.265 -0.091 1.314
C 2.114 -0.079 2.174
C 3.085 -0.098 3.199
C 3.234 -0.939 4.255
O 4.290 -0.569 4.963
N 4.829 0.587 4.290
N 4.117 0.823 3.293
N -0.553 -1.098 0.228
N -1.498 -1.125 -0.705
C -1.631 -0.132 -1.581
C -2.716 -0.222 -2.614
C -3.384 -1.588 -2.672
O -4.103 -1.891 -1.497
C -0.773 0.969 -1.525
F -0.943 1.950 -2.416
H 2.199 1.854 -0.582
H 1.085 2.672 0.496
H 0.972 2.944 -1.251
H 2.676 -1.795 4.588
H -2.292 0.025 -3.590
H -3.470 0.539 -2.399
H -2.633 -2.356 -2.880
H -4.104 -1.593 -3.488
H -3.437 -1.993 -0.809

**O=C(O)[C@H]1CCC[C@H]2CCCC[C@]21NO, C11H19NO3**

Rotational constants (GHz): 0.833, 0.545, 0.464

34
O=C(O)[C@H]1CCC[C@H]2CCCC[C@]21NO C11H19NO3
O 2.142 -0.278 3.141
C 1.497 0.444 2.429
O 0.827 1.490 2.935
C 1.430 0.266 0.909
C 2.072 -1.063 0.520
C 2.075 -1.261 -0.987
C 0.657 -1.181 -1.531
C 0.014 0.166 -1.202
C -1.399 0.276 -1.782
C -2.399 -0.628 -1.067
C -2.422 -0.337 0.429
C -1.022 -0.413 1.040
C 0.015 0.457 0.315
N -0.386 1.862 0.588
O 0.332 2.757 -0.272
H 0.266 1.861 2.216
H 2.041 1.072 0.486
H 1.534 -1.882 1.002
H 3.081 -1.089 0.926
H 2.689 -0.488 -1.459
H 2.526 -2.222 -1.235
H 0.070 -2.004 -1.118
H 0.652 -1.308 -2.616
H 0.635 0.935 -1.667
H -1.742 1.313 -1.727
H -1.359 0.030 -2.845
H -2.132 -1.675 -1.227
H -3.394 -0.492 -1.491
H -3.072 -1.044 0.945
H -2.863 0.649 0.601
H -0.675 -1.446 1.003
H -1.057 -0.135 2.095
H -1.352 1.980 0.306
H 0.721 3.387 0.340